Calculated bonds broken and formed (isolated molecules, 298.15 K, bond dissociation enthalpies in kJ/mol, from a machine-learned potential, ±3 kJ/mol)

O=C(Cc1ccc(F)cc1)C(=O)Cc1ccco1 + water (O) → OCc1ccc(F)cc1 + O=CC(=O)Cc1ccco1
Broken: C-C in O=C(Cc1ccc(F)cc1)C(=O)Cc1ccco1 308.1, O-H in water (O) 496.4
Formed: C-O in OCc1ccc(F)cc1 337.3, C-H in O=CC(=O)Cc1ccco1 367.7
ΔH = 804.5 - 705.0 = 99.5 kJ/mol

O=C(Cc1ccncc1)C(=O)Cc1ccncc1 + methane (C) → CC(=O)Cc1ccncc1 + O=CCc1ccncc1
Broken: C-C in O=C(Cc1ccncc1)C(=O)Cc1ccncc1 324.5, C-H in methane (C) 438.0
Formed: C-C in CC(=O)Cc1ccncc1 355.8, C-H in O=CCc1ccncc1 373.7
ΔH = 762.5 - 729.5 = 33.0 kJ/mol

O=C(O)CC(=O)C(=O)CC1CC1 + hydrogen peroxide (OO) → hydroxycyclopropane (OC1CC1) + O=C(O)CC(=O)C(=O)CO
Broken: C-C in O=C(O)CC(=O)C(=O)CC1CC1 384.5, O-O in hydrogen peroxide (OO) 209.5
Formed: C-O in hydroxycyclopropane (OC1CC1) 429.6, C-O in O=C(O)CC(=O)C(=O)CO 366.0
ΔH = 594.0 - 795.6 = -201.6 kJ/mol